Conformers, computed (gas phase, atoms numbered as in the SMILES, hydrogens last, ±0.004 eV):

Nc1ccc([C@H](O)/C=C\c2ccc(Cl)cc2)cc1

conformer: shape, relative energy (eV)
1: H19-N1-C2-C3 157°; C4-C5-C6-O7 49°; C5-C6-O7-H24 44°; C5-C6-C8-C9 -140°; C8-C9-C10-C11 -38°, 0.000
2: H19-N1-C2-C3 -157°; C4-C5-C6-O7 -137°; C5-C6-O7-H24 45°; C5-C6-C8-C9 -137°; C8-C9-C10-C11 -40°, 0.001
3: H19-N1-C2-C3 156°; C4-C5-C6-O7 -156°; C5-C6-O7-H24 -154°; C5-C6-C8-C9 -130°; C8-C9-C10-C11 141°, 0.052
4: H19-N1-C2-C3 156°; C4-C5-C6-O7 -132°; C5-C6-O7-H24 49°; C5-C6-C8-C9 -99°; C8-C9-C10-C11 -94°, 0.067

C=C(C)CC(=O)/C=C\c1ccccc1

1: C1-C2-C4-C5 -111°; C2-C4-C5-O6 -20°; C4-C5-C7-C8 -61°; C7-C8-C9-C10 -32°, 0.000
2: C1-C2-C4-C5 114°; C2-C4-C5-O6 -14°; C4-C5-C7-C8 -60°; C7-C8-C9-C10 144°, 0.001
3: C1-C2-C4-C5 118°; C2-C4-C5-O6 112°; C4-C5-C7-C8 -47°; C7-C8-C9-C10 137°, 0.012
4: C1-C2-C4-C5 -113°; C2-C4-C5-O6 -104°; C4-C5-C7-C8 179°; C7-C8-C9-C10 179°, 0.017
5: C1-C2-C4-C5 10°; C2-C4-C5-O6 -87°; C4-C5-C7-C8 -4°; C7-C8-C9-C10 -80°, 0.049

CC(=O)C/C=C/[C@H](C=O)c1ccco1

1: C1-C2-C4-C5 82°; C2-C4-C5-C6 -110°; C5-C6-C7-C8 -115°; C6-C7-C8-O9 5°; C6-C7-C10-C11 -120°, 0.000
2: C1-C2-C4-C5 -171°; C2-C4-C5-C6 128°; C5-C6-C7-C8 -121°; C6-C7-C8-O9 2°; C6-C7-C10-C11 -116°, 0.020
3: C1-C2-C4-C5 -86°; C2-C4-C5-C6 113°; C5-C6-C7-C8 -123°; C6-C7-C8-O9 4°; C6-C7-C10-C11 -117°, 0.020
4: C1-C2-C4-C5 -171°; C2-C4-C5-C6 126°; C5-C6-C7-C8 -110°; C6-C7-C8-O9 116°; C6-C7-C10-C11 -127°, 0.033

FC(F)(F)[P@H]C[C@H]1CO1

1: F1-C2-P5-C6 62°; C2-P5-C6-C7 -56°; P5-C6-C7-C8 100°, 0.000
2: F1-C2-P5-C6 51°; C2-P5-C6-C7 -76°; P5-C6-C7-C8 -134°, 0.002
3: F1-C2-P5-C6 167°; C2-P5-C6-C7 81°; P5-C6-C7-C8 84°, 0.016
4: F1-C2-P5-C6 -71°; C2-P5-C6-C7 -174°; P5-C6-C7-C8 93°, 0.022
5: F1-C2-P5-C6 172°; C2-P5-C6-C7 -163°; P5-C6-C7-C8 -138°, 0.034

COCC(=C=O)COC(C)=O

1: C1-O2-C3-C4 166°; O2-C3-C4-C5 96°; C3-C4-C7-O8 68°; C4-C7-O8-C9 -87°; C7-O8-C9-C10 171°, 0.000
2: C1-O2-C3-C4 -70°; O2-C3-C4-C5 102°; C3-C4-C7-O8 64°; C4-C7-O8-C9 -91°; C7-O8-C9-C10 172°, 0.013
3: C1-O2-C3-C4 -72°; O2-C3-C4-C5 115°; C3-C4-C7-O8 -71°; C4-C7-O8-C9 177°; C7-O8-C9-C10 -179°, 0.028
4: C1-O2-C3-C4 -174°; O2-C3-C4-C5 -112°; C3-C4-C7-O8 70°; C4-C7-O8-C9 -179°; C7-O8-C9-C10 179°, 0.062

CC(C)c1ccc2cc(S)oc2c1

1: C1-C2-C4-C5 -115°; C8-C9-S10-H24 124°, 0.000
2: C1-C2-C4-C5 62°; C8-C9-S10-H24 -179°, 0.039
3: C1-C2-C4-C5 -63°; C8-C9-S10-H24 1°, 0.049
4: C1-C2-C4-C5 -118°; C8-C9-S10-H24 0°, 0.050